## Proton affinities, computed (isolated molecules, 298.15 K, ±0.02 eV)

### CC(C)c1nc(F)c[nH]1

| ion formed | atom | proton affinity (eV) |
| --- | --- | --- |
| CC(C)c1[nH]cc(F)[nH+]1 | N | 9.658 |

### C#Cc1c[nH]c(C#N)n1

| ion formed | atom | proton affinity (eV) |
| --- | --- | --- |
| C#Cc1c[nH]c(C#N)[nH+]1 | N | 9.103 |
| C#Cc1c[nH]c(C#[NH+])n1 | N | 8.096 |